# Calculated conformers of NC[C@@H](CCO)Cc1ccccc1 (isolated molecules, atoms numbered as in the SMILES, hydrogens last, from a machine-learned potential, ±0.4 kJ/mol)

conformer: shape | relative energy (kJ/mol)
1: H14-N1-C2-C3 -166°; N1-C2-C3-C4 85°; C2-C3-C4-C5 -48°; C3-C4-C5-O6 -54°; C4-C5-O6-H23 77°; hydrogen bond O6-H···N1 1.99 Å | 0.00
2: H14-N1-C2-C3 -179°; N1-C2-C3-C4 -43°; C2-C3-C4-C5 -53°; C3-C4-C5-O6 84°; C4-C5-O6-H23 -21°; hydrogen bond O6-H···N1 1.89 Å | 4.75
3: H14-N1-C2-C3 163°; N1-C2-C3-C4 -79°; C2-C3-C4-C5 44°; C3-C4-C5-O6 54°; C4-C5-O6-H23 -79°; hydrogen bond O6-H···N1 1.99 Å | 6.20
4: H14-N1-C2-C3 153°; N1-C2-C3-C4 58°; C2-C3-C4-C5 -101°; C3-C4-C5-O6 70°; C4-C5-O6-H23 -42°; hydrogen bond O6-H···N1 1.98 Å | 8.27
5: H14-N1-C2-C3 83°; N1-C2-C3-C4 -56°; C2-C3-C4-C5 -58°; C3-C4-C5-O6 78°; C4-C5-O6-H23 179°; hydrogen bond N1-H···O6 2.29 Å | 10.21